## Enthalpies of homolysis (computed, isolated molecules, 298.15 K, ±1.9 kJ/mol)

### C=CCOCC=CO

bond,radicals formed,enthalpy of homolysis (kJ/mol)
C-O,allyl radical ([CH2]C=C) + [O]CC=CO,291
C-O,C=CC[O] + [CH2]C=CO,302
C-H,C=CCO[CH]C=CO + hydrogen atom ([H]),339
C-H,C=C[CH]OCC=CO + hydrogen atom ([H]),341
O-H,C=CCOCC=C[O] + hydrogen atom ([H]),364
C-C,vinyl radical ([CH]=C) + [CH2]OCC=CO,410
C-C,[CH2]OCC=C + [CH]=CO,425
C-H,C=[C]COCC=CO + hydrogen atom ([H]),457
C-H,C=CCOCC=[C]O + hydrogen atom ([H]),464
C-H,[CH]=CCOCC=CO + hydrogen atom ([H]),470
C-O,[CH]=CCOCC=C + hydroxyl radical ([OH]),470
C-H,C=CCOC[C]=CO + hydrogen atom ([H]),473

### C=CCOCC=CS

bond,radicals formed,enthalpy of homolysis (kJ/mol)
C-O,C=CC[O] + [CH2]C=CS,287
C-O,allyl radical ([CH2]C=C) + [O]CC=CS,299
C-H,C=CCO[CH]C=CS + hydrogen atom ([H]),331
S-H,C=CCOCC=C[S] + hydrogen atom ([H]),336
C-H,C=C[CH]OCC=CS + hydrogen atom ([H]),340
C-S,[CH]=CCOCC=C + sulfanyl radical ([SH]),365
C-C,vinyl radical ([CH]=C) + [CH2]OCC=CS,407
C-C,[CH2]OCC=C + [CH]=CS,410
C-H,C=CCOCC=[C]S + hydrogen atom ([H]),440
C-H,C=CCOC[C]=CS + hydrogen atom ([H]),452
C-H,C=[C]COCC=CS + hydrogen atom ([H]),457
C-H,[CH]=CCOCC=CS + hydrogen atom ([H]),466

### C#CCC(C=C)S(C)=O

bond,radicals formed,enthalpy of homolysis (kJ/mol)
C-S,C#CC[CH]C=C + C[S]=O,170
C-S,C#CCC(C=C)[S]=O + methyl radical ([CH3]),229
C-C,C#C[CH2] + C=C[CH]S(C)=O,268
C-H,C#CC[C](C=C)S(C)=O + hydrogen atom ([H]),356
C-H,C#C[CH]C(C=C)S(C)=O + hydrogen atom ([H]),370
C-C,C#CC[CH]S(C)=O + vinyl radical ([CH]=C),420
C-H,C#CCC(C=C)S([CH2])=O + hydrogen atom ([H]),423
C-H,C#CCC([C]=C)S(C)=O + hydrogen atom ([H]),454
C-H,[CH]=CC(CC#C)S(C)=O + hydrogen atom ([H]),465
C-C,[C]#C + [CH2]C(C=C)S(C)=O,517
C-H,[C]#CCC(C=C)S(C)=O + hydrogen atom ([H]),558

### C=CC(Br)S(C)=O

bond,radicals formed,enthalpy of homolysis (kJ/mol)
C-S,C=C[CH]Br + C[S]=O,158
C-Br,C=C[CH]S(C)=O + bromine atom ([Br]),228
C-S,C=CC(Br)[S]=O + methyl radical ([CH3]),230
C-H,C=C[C](Br)S(C)=O + hydrogen atom ([H]),350
C-C,vinyl radical ([CH]=C) + CS(=O)[CH]Br,417
C-H,[CH2]S(=O)C(Br)C=C + hydrogen atom ([H]),425
C-H,C=[C]C(Br)S(C)=O + hydrogen atom ([H]),451
C-H,[CH]=CC(Br)S(C)=O + hydrogen atom ([H]),469